Enthalpies of isomers of C5H3ClN2O2 (calculated, isolated molecules, 298.15 K, ±0.5 kcal/mol)

isomer: ΔH relative to the lowest isomer listed (kcal/mol)
O=[N+]([O-])c1ccc(Cl)cn1: 72.0
O=[N+]([O-])c1cc(Cl)ccn1: 71.6
O=[N+]([O-])c1ccnc(Cl)c1: 70.7
O=[N+]([O-])c1cccc(Cl)n1: 70.3
O=[N+]([O-])c1ccc(Cl)nc1: 70.1
O=C(O)c1cnc(Cl)cn1: 0.0